Electron affinities of radicals, computed (gas phase, 298.15 K, from a machine-learned potential, ±0.6 kcal/mol)

| radical | anion | electron affinity (kcal/mol) |
| --- | --- | --- |
| C=COc1nccc2nc([N]O)ccc12 | C=COc1nccc2nc([N-]O)ccc12 | 59.5 |
| C=COc1nccc2nc(N[O])ccc12 | C=COc1nccc2nc(N[O-])ccc12 | 46.0 |
| CC1=C[N]c2cc(Br)ccc21 | Cc1c[n-]c2cc(Br)ccc12 | 59.6 |
| CC([O])(C#N)c1ccc(Cl)cc1 | CC([O-])(C#N)c1ccc(Cl)cc1 | 76.1 |
| [O]Cc1cccc(-c2ccccc2)n1 | [O-]Cc1cccc(-c2ccccc2)n1 | 52.1 |
| [O]Cc1nc(C2CC2)cs1 | [O-]Cc1nc(C2CC2)cs1 | 57.2 |
| O=C(Cl)[CH]C(F)(F)F | O=C(Cl)[CH-]C(F)(F)F | 80.6 |
| COC(=O)C1=Cc2cccc(C)c2[N]1 | COC(=O)c1cc2cccc(C)c2[n-]1 | 65.2 |